Geometry (computed, isolated molecules, Å, at the energy minimum)

**c1ccc(N[C@@H]2c3sncc3C[C@H]2S[C@@H]2CCCCSC2)cc1, C18H22N2S3**

45
C18H22N2S3
H 0.082 -0.231 -0.628
C -0.515 1.643 1.996
H -1.067 0.929 2.610
C 0.925 -3.048 -3.015
H -1.954 2.245 -1.677
H -0.910 -3.274 -1.953
H -3.441 -2.042 0.251
C -0.093 -2.552 -1.991
H 1.111 -4.115 -2.861
C -2.284 1.305 -1.253
H -3.203 0.651 -3.066
S 1.051 -0.706 1.509
S 2.209 -0.546 -2.774
H -2.188 -0.473 1.636
H -0.535 -1.617 -2.340
C 0.440 -2.334 -0.568
N -1.319 1.975 0.846
H -0.924 2.720 0.292
H 1.257 -3.026 -0.341
H 2.811 -2.515 -3.922
C 1.100 2.824 3.309
H -0.360 -2.555 0.140
H 2.842 1.726 2.561
C 2.277 -2.340 -2.989
H 1.268 1.562 0.796
C 1.352 3.972 4.096
C 2.193 -0.485 -0.965
C -2.991 0.403 -2.035
H -3.963 -1.515 -2.115
C 0.922 1.084 1.716
C 1.813 1.574 2.883
H 1.826 0.835 3.688
S -0.955 4.262 3.343
C -3.122 -1.102 -0.179
H 0.487 -2.948 -4.010
C -2.416 -0.206 0.615
C -3.417 -0.811 -1.506
C 0.884 -0.894 -0.301
H 2.906 -2.725 -2.186
C -1.988 1.015 0.085
N 0.346 4.826 4.193
H 2.276 4.212 4.602
H 2.433 0.549 -0.716
H 3.009 -1.106 -0.592
C -0.174 2.852 2.816

Rotational constants (GHz): 0.345, 0.133, 0.110

**C=C[C@@]1(N(C)C)NCC[C@H](C)[C@H]1NC(=O)c1cnccc1CC, C18H28N4O**

51
C18H28N4O
H -1.814 -3.336 3.211
H -1.109 -0.053 1.168
C 0.155 -2.866 -0.348
C 2.459 2.758 -3.663
C 2.443 3.544 -2.519
C 1.692 4.001 -0.170
H 3.011 3.079 -4.537
C 0.512 -1.036 2.114
N 1.820 1.591 -3.769
H 0.611 0.248 -2.787
H -1.205 -0.972 3.397
H 1.668 -0.022 3.626
H 2.658 4.498 -0.070
H -2.203 -3.424 0.907
H 1.298 -1.753 1.852
C -1.064 -2.931 2.530
C 0.580 5.046 -0.271
C 0.264 1.350 -0.361
H 0.819 -2.384 -1.058
H -0.386 4.551 -0.331
H 1.168 -0.437 -0.658
O -0.516 2.041 0.279
C 1.150 0.217 2.697
H 1.533 3.394 0.719
H -0.283 -3.692 2.409
C 1.077 1.897 -1.491
C -0.428 -1.690 3.120
N -1.743 -2.603 1.278
H 1.116 -4.715 -0.608
H 0.390 0.970 2.910
H -3.346 -0.378 -1.522
C -0.302 -0.713 0.857
H -3.306 -3.087 -0.896
N -1.780 -1.585 -0.913
H 1.873 0.657 2.011
H -2.260 0.412 -0.395
C 1.150 1.185 -2.690
C -2.750 -0.530 -0.625
C -2.481 -2.710 -1.519
C -0.939 -1.979 0.227
H -1.794 -3.525 -1.725
N 0.458 0.030 -0.124
C 1.735 3.129 -1.393
H 0.714 5.666 -1.158
H -2.912 -2.381 -2.463
H -0.323 -4.722 0.545
H 2.986 4.479 -2.501
H 0.119 -1.953 4.026
H 0.586 5.694 0.603
H -3.423 -0.796 0.198
C 0.324 -4.166 -0.119

Rotational constants (GHz): 0.442, 0.166, 0.145

**C[P@@H]Cc1ccco1, C6H9OP**

17
C6H9OP
C 1.660 1.648 0.669
H -1.538 -1.456 -1.905
C -0.813 -0.901 1.078
H 1.847 2.682 0.888
C 1.563 -0.498 0.086
H -1.051 -0.786 2.137
H -2.231 0.973 0.361
P -2.341 -0.416 0.130
H 3.350 0.795 -0.394
H -0.744 0.115 -1.689
C -1.685 -0.423 -1.589
H -0.646 -1.963 0.900
O 0.465 1.155 1.100
H -2.429 0.023 -2.246
H 1.798 -1.471 -0.308
C 0.422 -0.160 0.740
C 2.373 0.684 0.042

Rotational constants (GHz): 3.678, 1.054, 1.006

**NCC1=CCC[C@@H]1c1ccc(N)cc1, C12H16N2**

30
C12H16N2
H -1.667 0.109 -0.955
H 2.306 1.331 -0.002
H -1.064 -2.278 -0.535
H 0.157 -3.128 0.404
C -1.874 1.731 2.018
N 2.587 1.298 -0.975
H 1.743 0.926 -2.846
H -3.291 3.175 2.140
C 0.097 0.339 1.909
C 0.611 -2.895 -1.747
H -2.257 3.131 3.435
H -0.439 1.545 3.603
H 3.356 0.643 -1.034
C -2.208 1.307 0.729
C 0.655 -1.050 -0.131
C 0.010 -2.424 -0.413
C 1.023 -1.599 -2.393
C -0.711 1.233 2.603
H -0.100 -3.466 -2.345
H 1.571 -1.188 0.455
C -1.395 0.414 0.049
C 1.043 -0.584 -1.524
N -2.723 2.588 2.727
H 0.634 1.506 -1.617
H 0.999 -0.032 2.380
H 1.484 -3.536 -1.593
H -3.108 1.685 0.261
C 1.469 0.826 -1.796
H 1.317 -1.518 -3.431
C -0.226 -0.089 0.624

Rotational constants (GHz): 1.287, 0.417, 0.372

**CC(=O)Oc1cscc1C(C)(C)C, C10H14O2S**

27
C10H14O2S
H -1.560 0.081 2.413
S -0.724 0.636 -3.412
H -0.613 -2.160 1.799
H -2.935 -1.587 1.264
H -2.520 -0.454 -2.199
C 3.343 1.143 1.034
H -0.228 0.906 1.598
C -2.630 -1.191 0.295
O 3.078 1.621 -1.309
H -1.898 1.286 1.165
H 1.530 1.446 -2.924
H 4.356 1.505 0.906
C 0.676 0.966 -2.489
C -1.215 -0.627 0.401
C -1.522 -0.070 -2.076
C -0.767 -0.070 -0.937
C 0.507 0.538 -1.202
H 0.744 -1.410 0.953
H 2.810 1.776 1.742
H 3.347 0.131 1.432
C -0.280 -1.759 0.841
O 1.402 0.625 -0.151
H -0.290 -2.568 0.110
H -3.345 -0.420 0.007
C -1.220 0.484 1.458
H -2.681 -2.003 -0.431
C 2.636 1.175 -0.288

Rotational constants (GHz): 0.850, 0.625, 0.392

**C#CCN(C)/C=C\C(F)F, C7H9F2N**

19
C7H9F2N
H 1.400 -0.080 1.871
N 0.889 -0.696 -0.027
H 1.275 -2.669 -0.567
H -2.781 -0.149 2.509
H -1.086 1.788 -0.056
C -0.681 0.064 1.682
C 0.969 -2.106 0.311
C 0.387 -0.386 -1.270
H 0.013 -2.500 0.668
C -0.640 1.946 -1.035
C -0.216 0.717 -1.750
C -1.798 -0.054 2.118
H 0.867 1.205 0.808
F -1.555 2.604 -1.797
H 1.716 -2.246 1.090
F 0.408 2.822 -0.862
H -0.412 0.737 -2.812
H 0.578 -1.176 -1.986
C 0.668 0.177 1.106

Rotational constants (GHz): 1.839, 0.890, 0.734